**Computed conformers (gas phase, atoms numbered as in the SMILES, hydrogens last, ±0.4 kJ/mol)**

**COC(=O)[C@H]1CCC=C1OC**

conformer,shape,ΔE (kJ/mol)
1,C1-O2-C3-O4 -3°; O2-C3-C5-C6 140°; C8-C9-O10-C11 2°,0.00
2,C1-O2-C3-O4 0°; O2-C3-C5-C6 111°; C8-C9-O10-C11 1°,1.36
3,C1-O2-C3-O4 0°; O2-C3-C5-C6 -62°; C8-C9-O10-C11 0°,2.28

**COC(=O)[C@H]1CCC=C1Oc1ccccc1**

conformer,shape,ΔE (kJ/mol)
1,C1-O2-C3-O4 0°; O2-C3-C5-C6 89°; C8-C9-O10-C11 17°; C9-O10-C11-C12 67°,0.00
2,C1-O2-C3-O4 0°; O2-C3-C5-C6 86°; C8-C9-O10-C11 19°; C9-O10-C11-C12 67°,0.11
3,C1-O2-C3-O4 1°; O2-C3-C5-C6 94°; C8-C9-O10-C11 18°; C9-O10-C11-C12 -122°,0.13
4,C1-O2-C3-O4 -2°; O2-C3-C5-C6 152°; C8-C9-O10-C11 -2°; C9-O10-C11-C12 -82°,2.26

**COC(=O)[C@H]1CCC=C1c1ccncc1**

conformer,shape,ΔE (kJ/mol)
1,C1-O2-C3-O4 0°; O2-C3-C5-C6 -53°; C8-C9-C10-C11 171°,0.00
2,C1-O2-C3-O4 -1°; O2-C3-C5-C6 123°; C8-C9-C10-C11 -10°,0.54
3,C1-O2-C3-O4 -2°; O2-C3-C5-C6 151°; C8-C9-C10-C11 -167°,0.62

**COC1=CCC[C@H]1CC#N**

conformer,shape,ΔE (kJ/mol)
1,C1-O2-C3-C4 -3°; C6-C7-C8-C9 59°,0.00
2,C1-O2-C3-C4 0°; C6-C7-C8-C9 -64°,0.14
3,C1-O2-C3-C4 -1°; C6-C7-C8-C9 -169°,6.68
4,C1-O2-C3-C4 -2°; C6-C7-C8-C9 177°,7.83
5,C1-O2-C3-C4 145°; C6-C7-C8-C9 -70°,18.98